Calculated conformers of C[Si](C)(CC(F)F)c1[nH]nnc1F (gas phase, atoms numbered as in the SMILES, hydrogens last, machine-learned potential, ±0.1 kcal/mol)

conformer: shape, ΔE (kcal/mol)
1: C1-Si2-C4-C5 164°; Si2-C4-C5-F6 -67°; C1-Si2-C8-N9 166°, 0.00
2: C1-Si2-C4-C5 39°; Si2-C4-C5-F6 57°; C1-Si2-C8-N9 -86°, 0.03
3: C1-Si2-C4-C5 -151°; Si2-C4-C5-F6 -167°; C1-Si2-C8-N9 -176°, 0.46
4: C1-Si2-C4-C5 -65°; Si2-C4-C5-F6 -59°; C1-Si2-C8-N9 12°, 1.67
5: C1-Si2-C4-C5 81°; Si2-C4-C5-F6 -171°; C1-Si2-C8-N9 -9°, 1.82